# Calculated conformers (gas phase, atoms numbered as in the SMILES, hydrogens last, ±0.004 eV)

## O=C(OCCO)c1cccc(Br)c1

| conformer | shape | ΔE (eV) |
| --- | --- | --- |
| 1 | O1-C2-O3-C4 5°; C2-O3-C4-C5 -74°; O3-C4-C5-O6 93°; C4-C5-O6-H18 -44°; O1-C2-C7-C8 1°; hydrogen bond O6-H···O1 1.93 Å | 0.000 |
| 2 | O1-C2-O3-C4 4°; C2-O3-C4-C5 -73°; O3-C4-C5-O6 94°; C4-C5-O6-H18 -45°; O1-C2-C7-C8 -179°; hydrogen bond O6-H···O1 1.93 Å | 0.006 |
| 3 | O1-C2-O3-C4 0°; C2-O3-C4-C5 -179°; O3-C4-C5-O6 64°; C4-C5-O6-H18 -58°; O1-C2-C7-C8 2° | 0.014 |
| 4 | O1-C2-O3-C4 0°; C2-O3-C4-C5 -178°; O3-C4-C5-O6 64°; C4-C5-O6-H18 -57°; O1-C2-C7-C8 -177° | 0.021 |

## NCc1nc(C2CC2)c[nH]1

| conformer | shape | ΔE (eV) |
| --- | --- | --- |
| 1 | H11-N1-C2-C3 166°; N1-C2-C3-N4 156°; N4-C5-C6-C7 35° | 0.000 |
| 2 | H11-N1-C2-C3 76°; N1-C2-C3-N4 -155°; N4-C5-C6-C7 164° | 0.068 |
| 3 | H11-N1-C2-C3 -61°; N1-C2-C3-N4 -19°; N4-C5-C6-C7 35° | 0.084 |
| 4 | H11-N1-C2-C3 -61°; N1-C2-C3-N4 -17°; N4-C5-C6-C7 -86° | 0.152 |